Computed bond strengths of C=Cc1cocc1Br (gas phase, 298.15 K, from a machine-learned potential, ±0.02 eV)

bond: radicals formed | bond dissociation enthalpy (eV)
C-Br: C=Cc1[c]coc1 + [Br] (bromine atom) | 3.701
C-H: C=[C]c1cocc1Br + [H] (hydrogen atom) | 4.538
C-H: [CH]=Cc1cocc1Br + [H] (hydrogen atom) | 4.815
C-H: C=Cc1[c]occ1Br + [H] (hydrogen atom) | 5.190
C-H: C=Cc1co[c]c1Br + [H] (hydrogen atom) | 5.267
C-C: [CH]=C (vinyl radical) + Brc1[c]coc1 | 5.383